Conformers, computed (isolated molecules, atoms numbered as in the SMILES, hydrogens last, ±0.004 eV)

O=C(Nc1nc(B(O)OB(O)O)ns1)n1cncn1:

conformer	shape	relative energy (eV)
1	O1-C2-N3-C4 -1°; C2-N3-C4-N5 -179°; N5-C6-B7-O8 0°; C6-B7-O8-H21 0°; C6-B7-O9-B10 -1°; hydrogen bond O8-H···N5 2.28 Å; hydrogen bond O12-H···N13 1.85 Å	0.000
2	O1-C2-N3-C4 0°; C2-N3-C4-N5 -180°; N5-C6-B7-O8 -180°; C6-B7-O8-H21 0°; C6-B7-O9-B10 0°; hydrogen bond O8-H···N13 2.28 Å; hydrogen bond O11-H···N5 1.84 Å	0.007
3	O1-C2-N3-C4 0°; C2-N3-C4-N5 -179°; N5-C6-B7-O8 180°; C6-B7-O8-H21 0°; C6-B7-O9-B10 180°; hydrogen bond O8-H···N13 2.29 Å; hydrogen bond O12-H···O8 1.99 Å	0.015
4	O1-C2-N3-C4 -1°; C2-N3-C4-N5 180°; N5-C6-B7-O8 -1°; C6-B7-O8-H21 0°; C6-B7-O9-B10 -180°; hydrogen bond O8-H···N5 2.29 Å; hydrogen bond O11-H···O8 1.99 Å	0.047
5	O1-C2-N3-C4 0°; C2-N3-C4-N5 180°; N5-C6-B7-O8 -4°; C6-B7-O8-H21 1°; C6-B7-O9-B10 -21°	0.265

O=C(Nc1nc(C(=O)C[N+](=O)[O-])c(F)nc1O)N[C@H]1N[C@H]1CCO:

conformer	shape	relative energy (eV)
1	O1-C2-N3-C4 169°; C2-N3-C4-N5 9°; N5-C6-C7-O8 172°; C6-C7-C9-N10 -81°; C7-C9-N10-O11 -156°; hydrogen bond N18-H···N5 1.92 Å; hydrogen bond O24-H···O11 2.08 Å	0.000
2	O1-C2-N3-C4 -161°; C2-N3-C4-N5 -18°; N5-C6-C7-O8 -7°; C6-C7-C9-N10 -177°; C7-C9-N10-O11 -91°; hydrogen bond N18-H···N5 2.24 Å; hydrogen bond N18-H···O24 2.10 Å; hydrogen bond O24-H···O8 1.87 Å	0.014
3	O1-C2-N3-C4 -13°; C2-N3-C4-N5 -150°; N5-C6-C7-O8 174°; C6-C7-C9-N10 -53°; C7-C9-N10-O11 -40°; hydrogen bond O17-H···O1 1.57 Å	0.150
4	O1-C2-N3-C4 178°; C2-N3-C4-N5 1°; N5-C6-C7-O8 3°; C6-C7-C9-N10 178°; C7-C9-N10-O11 -88°; hydrogen bond N18-H···N5 1.99 Å	0.212
5	O1-C2-N3-C4 17°; C2-N3-C4-N5 147°; N5-C6-C7-O8 -8°; C6-C7-C9-N10 -64°; C7-C9-N10-O11 -12°; hydrogen bond O17-H···O1 1.57 Å	0.222